Computed deprotonation enthalpy by substituent (gas phase, 298.15 K, machine-learned potential, ±0.03 eV)

substituent: molecule, product, deprotonation enthalpy (eV)
nitro: O=[N+]([O-])CNc1cccc(-c2ccccc2)c1, O=[N+]([O-])[CH-]Nc1cccc(-c2ccccc2)c1, 15.056
formyl: O=CCNc1cccc(-c2ccccc2)c1, O=C[CH-]Nc1cccc(-c2ccccc2)c1, 15.188
acetyl: CC(=O)CNc1cccc(-c2ccccc2)c1, CC(=O)[CH-]Nc1cccc(-c2ccccc2)c1, 15.305
carboxy: O=C(O)CNc1cccc(-c2ccccc2)c1, O=C(O)[CH-]Nc1cccc(-c2ccccc2)c1, 15.485
methylsulfonyl: CS(=O)(=O)CNc1cccc(-c2ccccc2)c1, CS(=O)(=O)[CH-]Nc1cccc(-c2ccccc2)c1, 15.523
methoxycarbonyl: COC(=O)CNc1cccc(-c2ccccc2)c1, COC(=O)[CH-]Nc1cccc(-c2ccccc2)c1, 15.621
cyano: N#CCNc1cccc(-c2ccccc2)c1, N#C[CH-]Nc1cccc(-c2ccccc2)c1, 15.641
carbamoyl: NC(=O)CNc1cccc(-c2ccccc2)c1, NC(=O)[CH-]Nc1cccc(-c2ccccc2)c1, 15.836